Vibrations (calculated, gas phase, harmonic):

**c1ccc(-c2cccc(C[C@@H]3CO3)c2)cc1, C15H14O**

Vibrational wavenumbers, cm⁻¹: 26, 47, 60, 87, 108, 124, 240, 260, 285, 317, 333, 393, 413, 432, 472, 513, 567, 622, 626, 644, 710, 716, 735, 770, 790, 812, 860, 861, 887, 922, 926, 938, 945, 965, 990, 994, 1005, 1014, 1019, 1046, 1073, 1097, 1102, 1107, 1122, 1161, 1173, 1173, 1187, 1202, 1214, 1240, 1287, 1296, 1310, 1323, 1345, 1350, 1360, 1450, 1454, 1474, 1488, 1518, 1533, 1542, 1623, 1637, 1650, 1657, 3040, 3090, 3112, 3132, 3171, 3177, 3180, 3184, 3186, 3190, 3197, 3200, 3207, 3208
Zero-point energy: 651.3 kJ/mol
Entropy at 298.15 K (vibrations below 60 cm^-1 counted as 60): 483.6 J/(mol K)
Rotational constants (GHz): 0.908, 0.311, 0.239

**c1ccc(-c2cccc(Cc3cccs3)c2)cc1, C17H14S**

Vibrational wavenumbers, cm⁻¹: 11, 28, 40, 60, 88, 108, 196, 211, 266, 295, 303, 324, 384, 413, 451, 477, 511, 560, 576, 580, 623, 628, 651, 698, 708, 710, 717, 732, 763, 769, 808, 840, 861, 869, 885, 909, 915, 921, 941, 949, 990, 993, 1005, 1014, 1019, 1045, 1059, 1073, 1097, 1101, 1112, 1156, 1173, 1187, 1201, 1203, 1221, 1275, 1292, 1307, 1324, 1343, 1354, 1360, 1395, 1454, 1478, 1484, 1489, 1517, 1541, 1581, 1622, 1636, 1650, 1656, 3036, 3080, 3172, 3172, 3177, 3180, 3184, 3189, 3197, 3200, 3204, 3207, 3223, 3254
Zero-point energy: 673.8 kJ/mol
Entropy at 298.15 K (vibrations below 60 cm^-1 counted as 60): 513.2 J/(mol K)
Rotational constants (GHz): 0.593, 0.239, 0.185